# Conformers, calculated (isolated molecules, atoms numbered as in the SMILES, hydrogens last, machine-learned potential, ±0.1 kcal/mol)

## N[C@@](O)(Cc1ccc(F)cc1)[C@@H]1CO1

conformer: shape | energy above the lowest (kcal/mol)
1: H15-N1-C2-O3 64°; N1-C2-O3-H17 -77°; N1-C2-C4-C5 175°; C2-C4-C5-C6 78°; N1-C2-C12-C13 154°; hydrogen bond O3-H···O14 2.16 Å | 0.00
2: H15-N1-C2-O3 63°; N1-C2-O3-H17 -72°; N1-C2-C4-C5 -55°; C2-C4-C5-C6 -79°; N1-C2-C12-C13 153°; hydrogen bond O3-H···O14 2.23 Å | 0.03
3: H15-N1-C2-O3 -73°; N1-C2-O3-H17 -45°; N1-C2-C4-C5 177°; C2-C4-C5-C6 -102°; N1-C2-C12-C13 26° | 2.17
4: H15-N1-C2-O3 -64°; N1-C2-O3-H17 -65°; N1-C2-C4-C5 179°; C2-C4-C5-C6 77°; N1-C2-C12-C13 150° | 2.61
5: H15-N1-C2-O3 -60°; N1-C2-O3-H17 -65°; N1-C2-C4-C5 60°; C2-C4-C5-C6 89°; N1-C2-C12-C13 152° | 2.72

## N[C@@](O)(Cc1ccc(F)cc1)[N+](=O)[O-]

1: H15-N1-C2-O3 172°; N1-C2-O3-H17 -147°; N1-C2-C4-C5 176°; C2-C4-C5-C6 82°; N1-C2-N12-O13 133°; hydrogen bond O3-H···O13 1.99 Å | 0.00
2: H15-N1-C2-O3 174°; N1-C2-O3-H17 -165°; N1-C2-C4-C5 57°; C2-C4-C5-C6 -89°; N1-C2-N12-O13 163°; hydrogen bond O3-H···O13 2.16 Å | 0.30
3: H15-N1-C2-O3 168°; N1-C2-O3-H17 -149°; N1-C2-C4-C5 -66°; C2-C4-C5-C6 -85°; N1-C2-N12-O13 143°; hydrogen bond O3-H···O13 1.99 Å | 2.07
4: H15-N1-C2-O3 -55°; N1-C2-O3-H17 -68°; N1-C2-C4-C5 172°; C2-C4-C5-C6 79°; N1-C2-N12-O13 105° | 2.58